## Enthalpies of isomers (calculated, gas phase, 298.15 K)

### C10H8 (±0.2 kcal/mol)

isomer,enthalpy above the lowest of these (kcal/mol)
C#C[C@H]1C=CC2=CC=C[C@@H]21,0.0
C#C[C@H]1C=CC2=CC=C[C@H]21,1.2

### C9H8ClN4O2P (±0.7 kcal/mol)

isomer,enthalpy above the lowest of these (kcal/mol)
C[P@](CC(=O)O)c1nncc2ncc(Cl)nc12,0.0
C[P@](C[N+](=O)[O-])c1cnc2cnnc(Cl)c2c1,71.3